Heats of reaction, calculated (isolated molecules, 298.15 K, ±0.03 eV):

reaction: type; heat of reaction (eV); ΔG (eV); log10 K
CC=Cc1cccc(N(C)C)c1 + bromine, BrBr = CC(Br)C(Br)c1cccc(N(C)C)c1: addition of bromine to the C=C bond; -1.148; -0.605; 10.2
CC=Cc1cccc(N(C)C)c1 + methane, C = propene, C=CC + Cc1cccc(N(C)C)c1: exchange of groups with methane; 0.301; 0.198; -3.3
CC=Cc1cccc(NC(C)=O)c1 + hydrogen, [H][H] = CCCc1cccc(NC(C)=O)c1: hydrogenation of the C=C bond; -1.115; -0.734; 12.4
CC=Cc1cccc(NC(C)=O)c1 + chlorine, ClCl = CC(=O)Nc1cccc(C=CCCl)c1 + hydrogen chloride, Cl: chlorination of a saturated carbon; -1.192; -1.164; 19.7
CC=Cc1cccc(OC)c1 + hydrogen chloride, Cl = COc1cccc(CC(C)Cl)c1: addition of hydrogen chloride to the C=C bond; -0.597; -0.111; 1.9
CC=Cc1cccc(OC)c1 + hydrogen chloride, Cl = CCC(Cl)c1cccc(OC)c1: addition of hydrogen chloride to the C=C bond; -0.530; -0.044; 0.7
CCC=Cc1cccc(-c2ccccc2)c1 + hydrogen bromide, Br = CCC(Br)Cc1cccc(-c2ccccc2)c1: addition of hydrogen bromide to the C=C bond; -0.698; -0.190; 3.2
CCC=Cc1cccc(-c2ccccc2)c1 + methane, C = C=Cc1cccc(-c2ccccc2)c1 + propane, CCC: exchange of groups with methane; 0.224; 0.156; -2.6
CCC=Cc1cccc(C(=O)O)c1 + hydrogen chloride, Cl = CCCC(Cl)c1cccc(C(=O)O)c1: addition of hydrogen chloride to the C=C bond; -0.522; -0.037; 0.6
CCC=Cc1cccc(C(=O)O)c1 + chlorine, ClCl = CCC=Cc1cc(Cl)cc(C(=O)O)c1 + hydrogen chloride, Cl: chlorination of the aromatic ring; -1.254; -1.231; 20.8
CCC=Cc1cccc(C(C)=O)c1 + hydrogen, [H][H] = CCC=Cc1cccc(C(C)O)c1: hydrogenation of the C=O bond; -0.529; -0.152; 2.6
CCC=Cc1cccc(C(C)=O)c1 + chlorine, ClCl = CCC=Cc1cc(C(C)=O)ccc1Cl + hydrogen chloride, Cl: chlorination of the aromatic ring; -1.257; -1.228; 20.8